# Reaction energies (calculated, isolated molecules, 298.15 K, machine-learned potential, ±3 kJ/mol)

| reaction | type | ΔH (kJ/mol) | ΔG (kJ/mol) |
| --- | --- | --- | --- |
| CS(=O)c1ccco1 + ClCl → O=S(CCl)c1ccco1 + Cl | chlorination of a saturated carbon | -100.0 | -97.8 |
| CS(=O)c1ccco1 + ClCl → CS(=O)c1ccc(Cl)o1 + Cl | chlorination of the aromatic ring | -109.2 | -107.1 |
| CS(=O)c1ccco1 + ClCl → CS(=O)c1occc1Cl + Cl | chlorination of the aromatic ring | -103.4 | -100.9 |
| CS(=O)c1ccco1 + O[N+](=O)[O-] → CS(=O)c1cc([N+](=O)[O-])co1 + O | nitration of the aromatic ring with nitric acid | -104.1 | -98.3 |
| CSc1ccc(Br)o1 + OO → CS(=O)c1ccc(Br)o1 + O | oxidation of the sulfur atom with hydrogen peroxide | -201.8 | -196.3 |
| CSc1ccc(Br)o1 + Cl → CSc1ccc(Cl)o1 + Br | exchange of bromine for chlorine | -3.0 | -4.4 |
| CSc1ccc(Br)o1 + ClCl → CSc1cc(Cl)c(Br)o1 + Cl | chlorination of the aromatic ring | -105.1 | -104.2 |
| CSc1ccc(Br)o1 + O[N+](=O)[O-] → CSc1oc(Br)cc1[N+](=O)[O-] + O | nitration of the aromatic ring with nitric acid | -117.9 | -111.5 |
| CSc1ccc(C#N)o1 + ClCl → CSc1cc(Cl)c(C#N)o1 + Cl | chlorination of the aromatic ring | -105.3 | -103.7 |
| CSc1ccc(C#N)o1 + O[N+](=O)[O-] → CSc1cc([N+](=O)[O-])c(C#N)o1 + O | nitration of the aromatic ring with nitric acid | -93.7 | -88.6 |
| CSc1ccc(C#N)o1 + ClCl → N#Cc1ccc(SCCl)o1 + Cl | chlorination of a saturated carbon | -111.1 | -108.8 |
| CSc1ccc(C#N)o1 + OO → CS(=O)c1ccc(C#N)o1 + O | oxidation of the sulfur atom with hydrogen peroxide | -195.8 | -190.5 |
| CSc1ccc(C)o1 + OO → Cc1ccc(S(C)=O)o1 + O | oxidation of the sulfur atom with hydrogen peroxide | -203.7 | -198.3 |
| CSc1ccc(C)o1 + O[N+](=O)[O-] → CSc1oc(C)cc1[N+](=O)[O-] + O | nitration of the aromatic ring with nitric acid | -124.2 | -117.4 |
| CSc1ccc(C)o1 + ClCl → CSc1oc(C)cc1Cl + Cl | chlorination of the aromatic ring | -116.5 | -115.8 |
| CSc1ccc(C)o1 + ClCl → Cc1ccc(SCCl)o1 + Cl | chlorination of a saturated carbon | -118.3 | -116.1 |
| CSc1ccc(F)o1 + OO → CS(=O)c1ccc(F)o1 + O | oxidation of the sulfur atom with hydrogen peroxide | -194.8 | -188.1 |
| CSc1ccc(F)o1 + ClCl → CSc1oc(F)cc1Cl + Cl | chlorination of the aromatic ring | -96.7 | -94.3 |
| CSc1ccc(F)o1 + ClCl → CSc1cc(Cl)c(F)o1 + Cl | chlorination of the aromatic ring | -90.5 | -88.6 |
| CSc1ccc(F)o1 + O[N+](=O)[O-] → CSc1cc([N+](=O)[O-])c(F)o1 + O | nitration of the aromatic ring with nitric acid | -94.2 | -87.7 |
| CSc1ccc(N)o1 + ClCl → Nc1ccc(SCCl)o1 + Cl | chlorination of a saturated carbon | -112.7 | -109.5 |
| CSc1ccc(N)o1 + O[N+](=O)[O-] → CSc1oc(N)cc1[N+](=O)[O-] + O | nitration of the aromatic ring with nitric acid | -114.0 | -106.3 |
| CSc1ccc(N)o1 + O[N+](=O)[O-] → CSc1cc([N+](=O)[O-])c(N)o1 + O | nitration of the aromatic ring with nitric acid | -143.9 | -135.9 |
| CSc1ccc(N)o1 + OO → CS(=O)c1ccc(N)o1 + O | oxidation of the sulfur atom with hydrogen peroxide | -200.4 | -193.4 |